Computed conformers (isolated molecules, atoms numbered as in the SMILES, hydrogens last, machine-learned potential, ±0.1 kcal/mol)

**O=CCC(=S)OC(F)(F)F**

conformer,shape,energy above the lowest (kcal/mol)
1,O1-C2-C3-C4 -2°; C2-C3-C4-S5 104°; C3-C4-O6-C7 175°; C4-O6-C7-F8 64°,0.00
2,O1-C2-C3-C4 130°; C2-C3-C4-S5 -17°; C3-C4-O6-C7 -4°; C4-O6-C7-F8 58°,3.50
3,O1-C2-C3-C4 1°; C2-C3-C4-S5 -95°; C3-C4-O6-C7 20°; C4-O6-C7-F8 175°,3.78
4,O1-C2-C3-C4 140°; C2-C3-C4-S5 77°; C3-C4-O6-C7 -5°; C4-O6-C7-F8 178°,3.80
5,O1-C2-C3-C4 -158°; C2-C3-C4-S5 96°; C3-C4-O6-C7 -24°; C4-O6-C7-F8 -54°,4.51

**O=CCC(=S)c1ccc(Cl)cc1**

conformer,shape,energy above the lowest (kcal/mol)
1,O1-C2-C3-C4 118°; C2-C3-C4-S5 88°; C3-C4-C6-C7 15°,0.00
2,O1-C2-C3-C4 130°; C2-C3-C4-S5 -16°; C3-C4-C6-C7 -169°,1.34
3,O1-C2-C3-C4 6°; C2-C3-C4-S5 98°; C3-C4-C6-C7 11°,1.54

**O=CCC(=S)c1ccccc1**

conformer,shape,energy above the lowest (kcal/mol)
1,O1-C2-C3-C4 120°; C2-C3-C4-S5 86°; C3-C4-C6-C7 17°,0.00
2,O1-C2-C3-C4 131°; C2-C3-C4-S5 -18°; C3-C4-C6-C7 14°,1.23
3,O1-C2-C3-C4 129°; C2-C3-C4-S5 75°; C3-C4-C6-C7 153°,1.63
4,O1-C2-C3-C4 5°; C2-C3-C4-S5 97°; C3-C4-C6-C7 -167°,1.65

**O=[N+]([O-])C(=S)CCF**

conformer,shape,energy above the lowest (kcal/mol)
1,O1-N2-C4-S5 -139°; N2-C4-C6-C7 60°; C4-C6-C7-F8 62°,0.00
2,O1-N2-C4-S5 139°; N2-C4-C6-C7 95°; C4-C6-C7-F8 176°,0.57
3,O1-N2-C4-S5 -76°; N2-C4-C6-C7 -67°; C4-C6-C7-F8 178°,0.85

**O=[N+]([O-])CC(=S)Oc1ccccc1**

conformer,shape,energy above the lowest (kcal/mol)
1,O1-N2-C4-C5 -145°; N2-C4-C5-S6 -125°; C4-C5-O7-C8 -174°; C5-O7-C8-C9 -102°,0.00
2,O1-N2-C4-C5 -158°; N2-C4-C5-S6 -116°; C4-C5-O7-C8 10°; C5-O7-C8-C9 -105°,4.73
3,O1-N2-C4-C5 -162°; N2-C4-C5-S6 -111°; C4-C5-O7-C8 10°; C5-O7-C8-C9 -101°,4.75

**O=[N+]([O-])CC(=S)S**

conformer,shape,energy above the lowest (kcal/mol)
1,O1-N2-C4-C5 -88°; N2-C4-C5-S6 -130°; C4-C5-S7-H10 -3°,0.00
2,O1-N2-C4-C5 -81°; N2-C4-C5-S6 -134°; C4-C5-S7-H10 178°,0.38